# Calculated proton affinities of CS(=O)(=O)CC(F)(F)F (isolated molecules, 298.15 K, machine-learned potential, ±0.5 kcal/mol)

ion formed: atom, proton affinity (kcal/mol)
CS(=O)(=[OH+])CC(F)(F)F: O, 183.3